# Heats of reaction, computed (isolated molecules, 298.15 K, from a machine-learned potential, ±0.02 eV)

reaction	type	reaction enthalpy (eV)
CCCC#CCF + chlorine (ClCl) → CC(Cl)CC#CCF + hydrogen chloride (Cl)	chlorination of a saturated carbon	-1.351
CCCC#CCF + methane (C) → C#CCCC + CCF	exchange of groups with methane	0.076
CCCC#CCF + chlorine (ClCl) → CCC(Cl)C#CCF + hydrogen chloride (Cl)	chlorination of a saturated carbon	-1.178
CCCC#CCF + hydrogen ([H][H]) → CCCC=CCF	hydrogenation of the C#C bond to C=C	-1.786